Vibrations (computed, isolated molecules, harmonic)

**C=CCc1cccc(CC=C)c1, C12H14**

Frequencies (harmonic, cm-1): 27, 29, 92, 110, 123, 128, 258, 263, 275, 389, 432, 444, 467, 526, 559, 561, 624, 698, 715, 750, 823, 885, 906, 926, 934, 935, 936, 943, 949, 984, 992, 1019, 1022, 1023, 1079, 1080, 1112, 1180, 1190, 1201, 1212, 1268, 1324, 1326, 1338, 1344, 1361, 1374, 1449, 1451, 1480, 1483, 1485, 1527, 1638, 1658, 1689, 1691, 3025, 3026, 3061, 3061, 3143, 3144, 3154, 3155, 3157, 3170, 3177, 3197, 3241, 3241
Zero-point energy: 584.0 kJ/mol
Entropy at 298.15 K (vibrations below 60 cm^-1 counted as 60): 449.0 J/(mol K)
Rotational constants (GHz): 1.403, 0.646, 0.538

**CCC[Si@](C)(CNO)c1c(Br)c(C=O)cc2ncoc12, C13H17BrN2O3Si**

Frequencies (harmonic, cm-1): 20, 30, 40, 51, 79, 81, 93, 95, 111, 123, 131, 144, 181, 194, 204, 221, 226, 238, 246, 268, 283, 299, 306, 325, 335, 344, 370, 402, 435, 521, 538, 626, 653, 665, 672, 683, 705, 710, 748, 773, 785, 818, 821, 841, 851, 885, 888, 899, 915, 934, 937, 1016, 1017, 1027, 1029, 1059, 1093, 1101, 1107, 1143, 1197, 1232, 1245, 1247, 1264, 1270, 1297, 1318, 1336, 1342, 1369, 1374, 1382, 1415, 1432, 1449, 1456, 1465, 1468, 1476, 1494, 1504, 1505, 1511, 1564, 1614, 1644, 1741, 2977, 3007, 3021, 3022, 3031, 3033, 3047, 3057, 3094, 3107, 3111, 3112, 3136, 3216, 3276, 3494, 3834
Zero-point energy: 750.8 kJ/mol
Entropy at 298.15 K (vibrations below 60 cm^-1 counted as 60): 654.8 J/(mol K)
Rotational constants (GHz): 0.271, 0.221, 0.179